Computed reaction enthalpies from bond strengths (gas phase, 298.15 K, bond dissociation enthalpies in kJ/mol, ±1.9 kJ/mol)

C=CCC=NCBr + S -> C=CCC=NCS + Br; broken C-Br in C=CCC=NCBr 243, S-H in S 380; formed C-S in C=CCC=NCS 262, Br-H in Br 365; ΔH 623 - 627 = -4 kJ/mol